**Proton affinity by substituent (calculated, gas phase, 298.15 K, from a machine-learned potential, ±1.9 kJ/mol)**

substituent,molecule,product,proton affinity (kJ/mol)
bromo,COP(C)(=O)OCBr,COP(C)(=O)[OH+]CBr,743.6
chloro,COP(C)(=O)OCCl,COP(C)(=O)[OH+]CCl,744.3
4-pyridyl,COP(C)(=O)OCc1ccncc1,COP(C)(=O)[OH+]Cc1ccncc1,776.0
silyl,COP(C)(=O)OC[SiH3],COP(C)(=O)[OH+]C[SiH3],776.7
ethyl,CCCOP(C)(=O)OC,CCC[OH+]P(C)(=O)OC,790.2
4-fluorophenyl,COP(C)(=O)OCc1ccc(F)cc1,COP(C)(=O)[OH+]Cc1ccc(F)cc1,790.5
cyclopropyl,COP(C)(=O)OCC1CC1,COP(C)(=O)[OH+]CC1CC1,794.1
2-thienyl,COP(C)(=O)OCc1cccs1,COP(C)(=O)[OH+]Cc1cccs1,795.8